Calculated tautomers (gas phase, 298.15 K, ±0.4 kcal/mol):

tautomer A: tautomer B | ΔH (A to B) (kcal/mol) | ΔG (A to B) (kcal/mol)
CC(O)=CNC(=N)S: CC(=O)CNC(N)=S | -18.6 | -19.7
CC(=O)CN=C(N)S: CC(=O)CNC(N)=S | -12.9 | -13.8
CC(O)=CNC(N)=S: CC(=O)CNC(N)=S | -10.3 | -10.6
C=C(O)CNC(=N)S: CC(=O)CNC(N)=S | -21.1 | -22.6